Torsional profiles, computed (isolated molecules, the rest relaxed at each angle, atoms numbered as in the SMILES, hydrogens last, machine-learned potential, ±0.4 kJ/mol)

CSn1cccc1:

C1-S2-N3-C4 angle (degrees)	energy (kJ/mol)
-120	6
-60	6
0	30
60	6
120	6
180	30

CN(C)/C=C/c1ccc(F)cc1:

C4-C5-C6-C7 angle (degrees)	energy (kJ/mol)
-120	7
-60	7
0	1
60	7
120	7
180	1

FC(F)(F)[C@@H]1COCO1:

F1-C2-C5-C6 angle (degrees)	energy (kJ/mol)
-120	22
-60	0
0	22
60	0
120	22
180	0

PC[C@@H]1CO1:

P1-C2-C3-C4 angle (degrees)	energy (kJ/mol)
-120	4
-60	7
0	6
60	5
120	6
180	10

C[C@@H]1N[C@@H]1C1CCC1:

N3-C4-C5-C6 angle (degrees)	energy (kJ/mol)
-120	9
-60	16
0	19
60	8
120	7
180	1

[C-]#[N+]CO:

N2-C3-O4-H7 angle (degrees)	energy (kJ/mol)
-120	9
-60	0
0	8
60	0
120	9
180	11